Calculated conformers (gas phase, atoms numbered as in the SMILES, hydrogens last, ±0.4 kJ/mol)

**C=C[C@@H]1CC[C@@H](C#N)C[C@H]1C(C)C**

| conformer | shape | energy above the lowest (kJ/mol) |
| --- | --- | --- |
| 1 | C1-C2-C3-C4 -113°; C9-C10-C11-C12 62°; C2 on C3 equatorial; C7 on C6 equatorial; C11 on C10 equatorial | 0.00 |
| 2 | C1-C2-C3-C4 14°; C9-C10-C11-C12 65°; C2 on C3 equatorial; C7 on C6 equatorial; C11 on C10 equatorial | 5.52 |
| 3 | C1-C2-C3-C4 -106°; C9-C10-C11-C12 -155°; C2 on C3 equatorial; C7 on C6 equatorial; C11 on C10 equatorial | 6.68 |
| 4 | C1-C2-C3-C4 94°; C9-C10-C11-C12 62°; C2 on C3 equatorial; C7 on C6 equatorial; C11 on C10 equatorial | 9.07 |
| 5 | C1-C2-C3-C4 17°; C9-C10-C11-C12 -152°; C2 on C3 equatorial; C7 on C6 equatorial; C11 on C10 equatorial | 13.90 |

**C=C[C@@H]1CC[C@H](C#N)C[C@@H]1C(C)C**

| conformer | shape | energy above the lowest (kJ/mol) |
| --- | --- | --- |
| 1 | C1-C2-C3-C4 -110°; C9-C10-C11-C12 178°; C2 on C3 axial; C7 on C6 equatorial; C11 on C10 equatorial | 0.00 |
| 2 | C1-C2-C3-C4 -9°; C9-C10-C11-C12 -174°; C2 on C3 axial; C7 on C6 equatorial; C11 on C10 equatorial | 4.11 |
| 3 | C1-C2-C3-C4 118°; C9-C10-C11-C12 -172°; C2 on C3 axial; C7 on C6 equatorial; C11 on C10 equatorial | 10.20 |
| 4 | C1-C2-C3-C4 -3°; C9-C10-C11-C12 165°; C2 on C3 equatorial; C7 on C6 axial; C11 on C10 axial | 18.61 |
| 5 | C1-C2-C3-C4 -125°; C9-C10-C11-C12 155°; C2 on C3 equatorial; C7 on C6 axial; C11 on C10 axial | 20.00 |

**C=C[C@@H]1CC[C@H](C#N)C[C@H]1C(C)C**

| conformer | shape | energy above the lowest (kJ/mol) |
| --- | --- | --- |
| 1 | C1-C2-C3-C4 16°; C9-C10-C11-C12 65°; C2 on C3 equatorial; C7 on C6 axial; C11 on C10 equatorial | 0.00 |
| 2 | C1-C2-C3-C4 -115°; C9-C10-C11-C12 -25°; C2 on C3 equatorial; C7 on C6 axial; C11 on C10 equatorial | 6.26 |
| 3 | C1-C2-C3-C4 19°; C9-C10-C11-C12 -152°; C2 on C3 equatorial; C7 on C6 axial; C11 on C10 equatorial | 8.26 |
| 4 | C1-C2-C3-C4 -123°; C9-C10-C11-C12 -75° | 17.43 |
| 5 | C1-C2-C3-C4 -121°; C9-C10-C11-C12 -71° | 17.92 |

**C=C[C@@H](Cc1ccccc1)O/C=C\C(C)C**

| conformer | shape | energy above the lowest (kJ/mol) |
| --- | --- | --- |
| 1 | C1-C2-C3-C4 -116°; C2-C3-C4-C5 -172°; C3-C4-C5-C6 93°; C2-C3-O11-C12 82°; C3-O11-C12-C13 175° | 0.00 |
| 2 | C1-C2-C3-C4 119°; C2-C3-C4-C5 -180°; C3-C4-C5-C6 82°; C2-C3-O11-C12 75°; C3-O11-C12-C13 145° | 0.49 |
| 3 | C1-C2-C3-C4 -123°; C2-C3-C4-C5 -64°; C3-C4-C5-C6 -76°; C2-C3-O11-C12 161°; C3-O11-C12-C13 157° | 4.05 |
| 4 | C1-C2-C3-C4 104°; C2-C3-C4-C5 -71°; C3-C4-C5-C6 -79°; C2-C3-O11-C12 163°; C3-O11-C12-C13 154° | 5.79 |
| 5 | C1-C2-C3-C4 120°; C2-C3-C4-C5 -169°; C3-C4-C5-C6 166°; C2-C3-O11-C12 78°; C3-O11-C12-C13 152° | 6.37 |